Calculated conformers (isolated molecules, atoms numbered as in the SMILES, hydrogens last, ±0.004 eV)

**CS(=O)(=O)c1cccc(SC2(S)CC2)c1**

conformer: shape, ΔE (eV)
1: C1-S2-C5-C6 -92°; C8-C9-S10-C11 -93°; C9-S10-C11-S12 69°; S10-C11-S12-H22 -80°, 0.000
2: C1-S2-C5-C6 88°; C8-C9-S10-C11 -90°; C9-S10-C11-S12 69°; S10-C11-S12-H22 66°, 0.012
3: C1-S2-C5-C6 -98°; C8-C9-S10-C11 -99°; C9-S10-C11-S12 -75°; S10-C11-S12-H22 79°, 0.013
4: C1-S2-C5-C6 94°; C8-C9-S10-C11 84°; C9-S10-C11-S12 62°; S10-C11-S12-H22 66°, 0.025

**O=C(/C=C/O)CCCl**

1: O1-C2-C3-C4 180°; C3-C4-O5-H11 0°; O1-C2-C6-C7 0°; C2-C6-C7-Cl8 -180°, 0.000
2: O1-C2-C3-C4 -1°; C3-C4-O5-H11 -1°; O1-C2-C6-C7 -1°; C2-C6-C7-Cl8 -179°, 0.000
3: O1-C2-C3-C4 0°; C3-C4-O5-H11 180°; O1-C2-C6-C7 -1°; C2-C6-C7-Cl8 -180°, 0.023
4: O1-C2-C3-C4 0°; C3-C4-O5-H11 0°; O1-C2-C6-C7 -25°; C2-C6-C7-Cl8 -74°, 0.030
5: O1-C2-C3-C4 -179°; C3-C4-O5-H11 0°; O1-C2-C6-C7 -22°; C2-C6-C7-Cl8 -73°, 0.034